# Bonds broken and formed (calculated, isolated molecules, 298.15 K, bond dissociation enthalpies in kJ/mol, ±2 kJ/mol)

CC(=O)Oc1ccc(CCO)o1 + hydrogen fluoride (F) → CC(=O)Oc1ccc(CF)o1 + methanol (CO); broken C-C in CC(=O)Oc1ccc(CCO)o1 300.5, F-H in hydrogen fluoride (F) 570.3; formed C-F in CC(=O)Oc1ccc(CF)o1 396.5, C-H in methanol (CO) 401.6; ΔH 870.8 - 798.1 = 72.7 kJ/mol